Electron affinities of radicals (computed, gas phase, 298.15 K, from a machine-learned potential, ±1.9 kJ/mol):

{"radical": "NCc1cscc1[O]", "anion": "NCc1cscc1[O-]", "electron_affinity_kj_per_mol": 214}
{"radical": "[NH]c1ccsc1", "anion": "[NH-]c1ccsc1", "electron_affinity_kj_per_mol": 133}
{"radical": "[NH]c1cscc1-c1ccccc1", "anion": "[NH-]c1cscc1-c1ccccc1", "electron_affinity_kj_per_mol": 159}
{"radical": "[NH]c1cscc1C1CC1", "anion": "[NH-]c1cscc1C1CC1", "electron_affinity_kj_per_mol": 141}
{"radical": "[NH]c1cscc1CO", "anion": "[NH-]c1cscc1CO", "electron_affinity_kj_per_mol": 179}
{"radical": "Nc1cscc1C[O]", "anion": "Nc1cscc1C[O-]", "electron_affinity_kj_per_mol": 242}
{"radical": "[NH]c1cscc1Cc1ccccc1", "anion": "[NH-]c1cscc1Cc1ccccc1", "electron_affinity_kj_per_mol": 157}